## Calculated bond dissociation enthalpies (isolated molecules, 298.15 K, ±0.6 kcal/mol)

### C#Cc1cccc2ccc(C)cc12

bond	radicals formed	bond dissociation enthalpy (kcal/mol)
C-H	C#Cc1cccc2ccc([CH2])cc12 + [H]	88.7
C-C	C#Cc1cccc2cc[c]cc12 + [CH3]	103.7
C-H	C#Cc1cccc2c[c]c(C)cc12 + [H]	112.6
C-H	C#Cc1cccc2[c]cc(C)cc12 + [H]	113.0
C-H	C#Cc1c[c]cc2ccc(C)cc12 + [H]	113.1
C-H	C#Cc1cc[c]c2ccc(C)cc12 + [H]	113.2
C-H	C#Cc1cccc2ccc(C)[c]c12 + [H]	113.7
C-H	C#Cc1[c]ccc2ccc(C)cc12 + [H]	113.9
C-H	[C]#Cc1cccc2ccc(C)cc12 + [H]	128.4
C-C	[C]#C + Cc1ccc2ccc[c]c2c1	140.6

### CC#CCON=O

bond	radicals formed	bond dissociation enthalpy (kcal/mol)
N-O	CC#CC[O] + [N]=O	41.5
C-O	[CH2]C#CC + [O]N=O	45.5
C-H	CC#C[CH]ON=O + [H]	86.2
C-H	[CH2]C#CCON=O + [H]	91.5
C-C	[C]#CC + [CH2]ON=O	119.4
C-C	[CH3] + [C]#CCON=O	126.7

### O=Cc1ccc2ccc(C(F)(F)F)cc2n1

bond	radicals formed	bond dissociation enthalpy (kcal/mol)
C-C	[CH]=O + FC(F)(F)c1ccc2cc[c]nc2c1	93.0
C-H	O=[C]c1ccc2ccc(C(F)(F)F)cc2n1 + [H]	93.7
C-C	O=Cc1ccc2cc[c]cc2n1 + F[C](F)F	110.0
C-H	O=Cc1c[c]c2ccc(C(F)(F)F)cc2n1 + [H]	112.9
C-H	O=Cc1ccc2[c]cc(C(F)(F)F)cc2n1 + [H]	113.7
C-H	O=Cc1ccc2c[c]c(C(F)(F)F)cc2n1 + [H]	114.6
C-H	O=Cc1[c]cc2ccc(C(F)(F)F)cc2n1 + [H]	115.5
C-H	O=Cc1ccc2ccc(C(F)(F)F)[c]c2n1 + [H]	116.7
C-F	O=Cc1ccc2ccc([C](F)F)cc2n1 + [F]	117.7

### C=C(COC=Cc1ccc(C)cc1)C(F)F

bond	radicals formed	bond dissociation enthalpy (kcal/mol)
C-O	[CH2]C(=C)C(F)F + Cc1ccc(C=C[O])cc1	43.2
C-H	C=C([CH]OC=Cc1ccc(C)cc1)C(F)F + [H]	83.6
C-H	[CH2]c1ccc(C=COCC(=C)C(F)F)cc1 + [H]	88.9
C-H	C=C(COC=Cc1ccc(C)cc1)[C](F)F + [H]	93.1
C-O	C=C(C[O])C(F)F + [CH]=Cc1ccc(C)cc1	100.0
C-C	C=[C]C(F)F + [CH2]OC=Cc1ccc(C)cc1	100.5
C-C	C=C(COC=Cc1cc[c]cc1)C(F)F + [CH3]	103.4
C-H	C=C(COC=[C]c1ccc(C)cc1)C(F)F + [H]	104.0
C-C	C=[C]COC=Cc1ccc(C)cc1 + F[CH]F	104.0
C-F	C=C([CH]F)COC=Cc1ccc(C)cc1 + [F]	107.4
C-H	C=C(CO[C]=Cc1ccc(C)cc1)C(F)F + [H]	109.0
C-H	C=C(COC=Cc1c[c]c(C)cc1)C(F)F + [H]	112.5
C-H	C=C(COC=Cc1[c]cc(C)cc1)C(F)F + [H]	112.6
C-H	[CH]=C(COC=Cc1ccc(C)cc1)C(F)F + [H]	112.7
C-C	[CH]=COCC(=C)C(F)F + Cc1cc[c]cc1	117.5

### C#Cc1ccc(OC(C)=O)nn1

bond	radicals formed	bond dissociation enthalpy (kcal/mol)
C-O	C#Cc1ccc([O])nn1 + C[C]=O	80.4
C-C	C#Cc1ccc(O[C]=O)nn1 + [CH3]	93.5
C-H	C#Cc1ccc(OC([CH2])=O)nn1 + [H]	98.6
C-O	C#Cc1cc[c]nn1 + CC([O])=O	98.9
C-H	C#Cc1c[c]c(OC(C)=O)nn1 + [H]	112.5
C-H	C#Cc1[c]cc(OC(C)=O)nn1 + [H]	112.7
C-H	[C]#Cc1ccc(OC(C)=O)nn1 + [H]	133.9
C-C	[C]#C + CC(=O)Oc1cc[c]nn1	134.6

### CC(C)C(N)C[N+](=O)[O-]

bond	radicals formed	bond dissociation enthalpy (kcal/mol)
C-N	[CH2]C(N)C(C)C + O=[N+][O-]	62.5
C-C	C[CH]C + N[CH]C[N+](=O)[O-]	77.7
C-C	CC(C)[CH]N + [CH2][N+](=O)[O-]	83.9
C-N	CC(C)[CH]C[N+](=O)[O-] + [NH2]	85.9
C-C	[CH3] + C[CH]C(N)C[N+](=O)[O-]	88.4
C-H	CC(C)[C](N)C[N+](=O)[O-] + [H]	89.5
C-H	CC(C)C(N)[CH][N+](=O)[O-] + [H]	96.1
C-H	C[C](C)C(N)C[N+](=O)[O-] + [H]	96.4
N-H	CC(C)C([NH])C[N+](=O)[O-] + [H]	101.0
C-H	[CH2]C(C)C(N)C[N+](=O)[O-] + [H]	101.3